Geometry and vibrations, computed (gas phase, Å, at the energy minimum):

**O=C(Nc1nc[nH]n1)[C@H]1C[C@@H](F)C[C@H](Br)C1, C9H12BrFN4O**

28
C9H12BrFN4O
O 2.042 -1.998 -0.856
C 1.596 -0.942 -0.455
N 2.394 0.184 -0.519
C 2.199 1.484 -0.096
N 3.205 2.382 -0.280
C 2.693 3.487 0.220
N 1.457 3.261 0.675
N 1.108 1.961 0.480
C 0.188 -0.790 0.066
C -0.690 -0.175 -1.035
C -2.104 -0.021 -0.525
F -2.901 0.492 -1.547
C -2.692 -1.345 -0.085
C -1.813 -2.040 0.941
Br -1.915 -1.083 2.662
C -0.367 -2.144 0.490
H 3.306 0.015 -0.914
H 3.177 4.447 0.269
H 0.807 3.890 1.109
H 0.196 -0.110 0.918
H -0.307 0.799 -1.336
H -0.694 -0.832 -1.908
H -2.132 0.702 0.292
H -2.752 -1.994 -0.964
H -3.701 -1.202 0.298
H -2.212 -3.019 1.185
H 0.244 -2.581 1.277
H -0.331 -2.827 -0.362

Harmonic vibrations (cm^-1): 26, 47, 49, 83, 99, 112, 162, 185, 243, 270, 294, 334, 340, 370, 427, 440, 469, 484, 508, 547, 621, 646, 665, 667, 741, 766, 831, 877, 878, 884, 906, 931, 958, 980, 994, 1034, 1062, 1073, 1104, 1109, 1122, 1159, 1168, 1191, 1213, 1248, 1273, 1276, 1286, 1305, 1317, 1323, 1358, 1361, 1374, 1408, 1418, 1439, 1451, 1479, 1482, 1494, 1504, 1571, 1606, 1755, 3033, 3041, 3048, 3073, 3087, 3111, 3113, 3119, 3127, 3275, 3609, 3685
Zero-point energy: 580.9 kJ/mol
Entropy at 298.15 K (vibrations below 60 cm^-1 counted as 60): 510.7 J/(mol K)
Rotational constants (GHz): 0.561, 0.240, 0.232

**COC(=O)c1conc1P(C)C, C7H10NO3P**

22
C7H10NO3P
C -2.632 -0.259 2.960
O -1.540 -0.903 2.293
C -1.132 -0.280 1.176
O -1.628 0.735 0.753
C -0.018 -0.984 0.542
C 0.640 -2.085 0.985
O 1.590 -2.441 0.128
N 1.579 -1.534 -0.953
C 0.625 -0.672 -0.702
P 0.183 0.614 -1.923
C 0.746 2.100 -1.003
C 1.599 0.405 -3.068
H -2.843 -0.874 3.827
H -3.496 -0.208 2.304
H -2.351 0.747 3.260
H 0.529 -2.690 1.868
H 0.681 2.952 -1.680
H 0.079 2.276 -0.163
H 1.773 1.999 -0.655
H 2.557 0.421 -2.552
H 1.558 1.219 -3.791
H 1.504 -0.537 -3.604

Harmonic vibrations (cm^-1): 42, 76, 101, 114, 138, 158, 180, 199, 212, 226, 242, 268, 322, 342, 400, 458, 549, 602, 682, 690, 732, 789, 813, 836, 841, 890, 894, 928, 931, 975, 988, 1111, 1166, 1186, 1214, 1239, 1313, 1328, 1333, 1420, 1449, 1463, 1467, 1473, 1485, 1487, 1497, 1509, 1613, 1784, 3036, 3041, 3068, 3122, 3130, 3143, 3152, 3154, 3184, 3278
Zero-point energy: 439.4 kJ/mol
Entropy at 298.15 K (vibrations below 60 cm^-1 counted as 60): 473.8 J/(mol K)
Rotational constants (GHz): 1.291, 0.600, 0.434

**CCc1nccc(N(C(C)=O)P(C)C)n1, C10H16N3OP**

31
C10H16N3OP
C 1.212 1.998 -2.794
C 0.126 0.969 -3.103
C 0.224 -0.204 -2.176
N 0.807 -1.309 -2.635
C 0.921 -2.315 -1.759
C 0.472 -2.237 -0.456
C -0.127 -1.035 -0.083
N -0.580 -0.815 1.243
C -1.378 -1.810 1.819
C -1.852 -1.586 3.233
O -1.697 -2.802 1.199
P -0.118 0.606 2.161
C 1.544 0.932 1.479
C -1.064 1.960 1.377
N -0.251 -0.024 -0.934
H 2.202 1.555 -2.905
H 1.112 2.364 -1.773
H 1.142 2.849 -3.469
H -0.857 1.426 -2.988
H 0.227 0.607 -4.124
H 1.397 -3.216 -2.124
H 0.567 -3.061 0.231
H -2.425 -0.664 3.317
H -2.477 -2.432 3.495
H -1.014 -1.506 3.922
H 1.543 1.110 0.405
H 2.208 0.102 1.716
H 1.923 1.820 1.987
H -2.128 1.801 1.555
H -0.777 2.888 1.876
H -0.881 2.029 0.309

Harmonic vibrations (cm^-1): 24, 37, 64, 72, 83, 120, 128, 168, 176, 194, 204, 218, 233, 254, 266, 318, 324, 346, 369, 440, 462, 475, 568, 587, 604, 684, 698, 713, 726, 794, 811, 819, 831, 849, 879, 912, 948, 971, 1000, 1004, 1016, 1043, 1054, 1059, 1088, 1096, 1144, 1221, 1268, 1293, 1305, 1311, 1322, 1327, 1367, 1404, 1407, 1435, 1452, 1465, 1468, 1475, 1481, 1485, 1488, 1489, 1506, 1516, 1610, 1613, 1750, 3034, 3038, 3039, 3060, 3068, 3109, 3117, 3123, 3123, 3134, 3134, 3141, 3157, 3170, 3181, 3247
Zero-point energy: 665.1 kJ/mol
Entropy at 298.15 K (vibrations below 60 cm^-1 counted as 60): 545.6 J/(mol K)
Rotational constants (GHz): 0.785, 0.433, 0.324

**C=C[C@H](CC(C)=O)C[C@H](C=C)c1ccc(N)cc1, C16H21NO**

39
C16H21NO
C -3.639 -0.294 -0.023
C -3.031 0.611 0.745
C -1.784 1.385 0.421
C -1.297 1.143 -1.001
C -0.156 2.033 -1.443
C 0.502 1.646 -2.742
O 0.193 3.008 -0.812
C -0.736 1.168 1.530
C -0.284 -0.275 1.768
C 0.493 -0.437 3.051
C 0.898 0.534 3.868
C 0.548 -0.840 0.632
C 1.762 -0.252 0.277
C 2.527 -0.753 -0.766
C 2.099 -1.870 -1.488
N 2.832 -2.330 -2.587
C 0.893 -2.473 -1.130
C 0.137 -1.963 -0.081
H -3.269 -0.559 -1.004
H -4.535 -0.794 0.315
H -3.453 0.821 1.724
H -2.040 2.447 0.485
H -1.008 0.106 -1.172
H -2.118 1.341 -1.700
H -0.249 1.554 -3.528
H 0.976 0.670 -2.629
H 1.243 2.389 -3.020
H -1.183 1.533 2.458
H 0.125 1.806 1.328
H -1.177 -0.903 1.849
H 0.763 -1.462 3.285
H 0.676 1.576 3.685
H 1.474 0.302 4.753
H 2.118 0.611 0.826
H 3.462 -0.274 -1.030
H 2.678 -3.301 -2.805
H 3.816 -2.124 -2.538
H 0.546 -3.340 -1.678
H -0.801 -2.440 0.176

Harmonic vibrations (cm^-1): 6, 41, 52, 68, 85, 92, 96, 126, 130, 163, 174, 184, 217, 258, 264, 274, 317, 346, 388, 395, 409, 417, 471, 489, 494, 530, 549, 563, 601, 637, 651, 656, 706, 741, 772, 818, 833, 841, 848, 852, 891, 928, 931, 938, 950, 964, 974, 980, 1005, 1019, 1027, 1033, 1035, 1050, 1091, 1100, 1131, 1143, 1180, 1194, 1198, 1211, 1224, 1248, 1280, 1303, 1321, 1325, 1329, 1332, 1350, 1354, 1373, 1393, 1398, 1428, 1453, 1454, 1467, 1471, 1475, 1486, 1500, 1555, 1631, 1656, 1672, 1685, 1688, 1769, 3018, 3020, 3021, 3038, 3040, 3094, 3101, 3112, 3130, 3139, 3152, 3156, 3159, 3162, 3166, 3178, 3183, 3237, 3240, 3563, 3665
Zero-point energy: 877.6 kJ/mol
Entropy at 298.15 K (vibrations below 60 cm^-1 counted as 60): 584.6 J/(mol K)
Rotational constants (GHz): 0.479, 0.348, 0.292